A relaxed molecule, calculated positions (Å). Atoms in the order of the SMILES, hydrogens last

Positions:
F1 0.203 2.232 -2.021
C2 0.653 2.103 -0.712
C3 0.671 0.669 -0.309
C4 0.415 0.326 1.134
C5 -0.624 0.013 0.099
C6 -0.902 -1.373 -0.337
C7 -0.626 -2.445 0.401
Br8 -0.956 -4.198 -0.200
H9 -0.024 2.673 -0.075
H10 1.646 2.547 -0.669
H11 1.376 0.039 -0.835
H12 0.987 -0.487 1.555
H13 0.211 1.137 1.816
H14 -1.483 0.672 0.077
H15 -1.349 -1.501 -1.315
H16 -0.198 -2.406 1.390

SMILES: FC[C@H]1C[C@@H]1/C=C/Br